Computed conformers (gas phase, atoms numbered as in the SMILES, hydrogens last, ±0.1 kcal/mol):

C/C(=C/O)CC(=O)O

conformer: shape | relative energy (kcal/mol)
1: C2-C3-O4-H13 -25°; C1-C2-C5-C6 -112°; C2-C5-C6-O7 -77°; C5-C6-O8-H16 -177°; hydrogen bond O4-H···O7 1.89 Å | 0.00
2: C2-C3-O4-H13 26°; C1-C2-C5-C6 97°; C2-C5-C6-O7 -95°; C5-C6-O8-H16 -175° | 1.51
3: C2-C3-O4-H13 0°; C1-C2-C5-C6 180°; C2-C5-C6-O7 0°; C5-C6-O8-H16 -180°; hydrogen bond O4-H···O7 1.71 Å | 1.93
4: C2-C3-O4-H13 180°; C1-C2-C5-C6 -70°; C2-C5-C6-O7 -2°; C5-C6-O8-H16 180° | 2.74
5: C2-C3-O4-H13 179°; C1-C2-C5-C6 -69°; C2-C5-C6-O7 86°; C5-C6-O8-H16 177° | 3.38

C/C(=C\O)CF

1: C2-C3-O4-H11 180°; C1-C2-C5-F6 -65° | 0.00
2: C2-C3-O4-H11 178°; C1-C2-C5-F6 -180° | 1.21
3: C2-C3-O4-H11 -1°; C1-C2-C5-F6 180° | 1.62